**Geometry (computed, isolated molecules, Å, at the energy minimum)**

19
C8H8ClFO
C -2.113 1.387 0.895
F -2.586 0.978 2.131
H -2.809 2.117 0.496
Cl 1.462 -2.781 -2.988
C 1.094 -1.663 -1.719
C 0.737 -2.143 -0.468
H 0.689 -3.207 -0.293
H -2.057 0.489 0.276
H -0.097 0.601 2.320
H 0.894 1.659 -1.147
C 0.162 1.122 1.398
O -0.897 2.009 1.026
H 1.008 1.776 1.597
C 0.855 0.595 -0.957
H 0.141 -1.599 1.516
C 1.155 -0.297 -1.976
C 0.492 0.137 0.311
C 0.433 -1.233 0.541
H 1.436 0.052 -2.959
SMILES: FCOCc1ccc(Cl)cc1

40
C15H24O
H -0.682 -0.125 -1.611
C -2.777 -0.225 0.078
H 0.906 -0.940 -2.947
H 3.592 1.466 -2.137
H 0.761 0.822 -3.021
H -3.052 1.898 -0.288
H -3.589 0.688 1.881
H -4.041 -1.650 -0.951
C 3.036 -1.062 -1.242
H 3.344 1.541 -0.392
C 2.837 1.428 -1.350
C -2.989 -1.537 -0.685
H 2.744 -0.525 3.340
C 1.009 0.071 -0.324
H -1.551 -0.013 2.586
C 1.430 0.165 1.014
C 0.497 0.132 2.035
C 2.062 0.108 -1.427
H 2.506 -2.013 -1.293
H -4.250 0.863 -1.077
C 2.174 0.338 3.688
H -2.695 -2.389 -0.072
C -3.677 -0.237 1.311
H 3.794 -1.046 -2.027
H 2.220 0.390 4.771
O 0.806 0.214 3.359
H -3.444 -1.073 1.970
H 2.164 2.277 -1.477
H -2.617 0.984 -1.732
C -0.868 0.008 1.751
H 2.481 0.262 1.236
H 2.239 0.032 -3.567
H 3.546 -1.011 -0.281
H -2.404 -1.565 -1.603
H 2.601 1.249 3.262
C -0.345 -0.052 -0.588
H -4.716 -0.338 0.997
C -3.196 0.952 -0.810
C -1.303 -0.085 0.441
C 1.446 -0.001 -2.819
SMILES: COc1cc(C(C)(C)C)cc(C(C)(C)C)c1

19
C4H10NO3P
O -1.438 -1.096 -0.495
H -0.026 2.358 1.071
H -2.758 -0.509 0.996
H 1.745 -0.567 -2.098
C 0.844 1.990 0.529
H 1.525 1.494 1.215
H -3.445 -0.984 -0.587
C 0.381 -1.279 0.982
P 0.296 0.878 -0.811
H 2.433 1.041 -1.879
H -0.938 -2.543 0.605
H 1.339 2.842 0.062
N -0.337 -0.451 0.125
H -2.634 0.591 -0.407
O -0.175 -2.476 1.199
H 2.513 -0.136 -0.546
C 1.909 0.229 -1.374
O 1.409 -0.932 1.500
C -2.643 -0.450 -0.086
SMILES: CON(C(=O)O)P(C)C

22
C12H7BrN2
C -0.888 -1.809 0.267
H -0.155 2.809 -1.174
Br -1.323 -3.470 1.041
H -1.654 -0.147 -2.581
C 0.060 1.993 -3.082
C 1.063 1.316 0.816
C 0.573 -0.981 2.185
C -0.143 1.902 -1.765
C 0.460 -2.103 3.073
N 0.467 -2.922 3.893
H 0.112 1.112 -3.708
H -2.062 -2.292 -1.429
H 0.194 2.952 -3.558
C -1.181 -0.335 -1.628
H 1.838 -0.064 3.630
H 1.295 2.226 0.279
C -0.054 -0.853 0.909
C -0.378 0.628 -1.064
N 1.633 1.181 1.990
C -1.426 -1.550 -0.969
C 0.197 0.366 0.215
C 1.372 0.040 2.660
SMILES: C=Cc1ccc(Br)c2c(C#N)cncc12